**Isomers of C8H11N3O2 (calculated, gas phase, 298.15 K, from a machine-learned potential, ±2 kJ/mol)**

isomer	enthalpy above the lowest of these (kJ/mol)
O=C(CCCO)Nc1cccnn1	0
O=C(Nc1ncon1)C1CCCC1	12
CC(=O)Oc1ccc(N(C)C)nn1	46
O=C(C[C@H]1CCNC1)c1ncno1	105
COC(=O)c1nnncc1C(C)C	121
C1CC[C@H]2Oc3n[nH]nc3[C@H]2OC1	140